# Electron affinities of radicals (computed, gas phase, 298.15 K, ±2 kJ/mol)

| radical | anion | electron affinity (kJ/mol) |
| --- | --- | --- |
| COC(=O)c1ccc(C([O])=O)cc1 | COC(=O)c1ccc(C(=O)[O-])cc1 | 369.4 |